## Conformers (calculated, gas phase, atoms numbered as in the SMILES, hydrogens last, from a machine-learned potential, ±0.1 kcal/mol)

### COC[C@](N)(O)CF

| conformer | shape | energy above the lowest (kcal/mol) |
| --- | --- | --- |
| 1 | C1-O2-C3-C4 176°; O2-C3-C4-N5 67°; C3-C4-N5-H14 -48°; C3-C4-O6-H16 42°; C3-C4-C7-F8 58°; hydrogen bond O6-H···O2 2.21 Å | 0.00 |
| 2 | C1-O2-C3-C4 -177°; O2-C3-C4-N5 -59°; C3-C4-N5-H14 165°; C3-C4-O6-H16 80°; C3-C4-C7-F8 57° | 1.02 |
| 3 | C1-O2-C3-C4 89°; O2-C3-C4-N5 53°; C3-C4-N5-H14 -45°; C3-C4-O6-H16 -76°; C3-C4-C7-F8 69° | 1.15 |
| 4 | C1-O2-C3-C4 -176°; O2-C3-C4-N5 172°; C3-C4-N5-H14 -155°; C3-C4-O6-H16 -36°; C3-C4-C7-F8 -66°; hydrogen bond O6-H···O2 2.18 Å | 1.54 |
| 5 | C1-O2-C3-C4 180°; O2-C3-C4-N5 -55°; C3-C4-N5-H14 25°; C3-C4-O6-H16 -81°; C3-C4-C7-F8 61° | 1.96 |

### Cc1ccc(CC(=O)S)cc1

| conformer | shape | energy above the lowest (kcal/mol) |
| --- | --- | --- |
| 1 | C4-C5-C6-C7 113°; C5-C6-C7-O8 93°; C6-C7-S9-H19 176° | 0.00 |
| 2 | C4-C5-C6-C7 -108°; C5-C6-C7-O8 -91°; C6-C7-S9-H19 -176° | 0.00 |
| 3 | C4-C5-C6-C7 104°; C5-C6-C7-O8 88°; C6-C7-S9-H19 176° | 0.01 |
| 4 | C4-C5-C6-C7 -113°; C5-C6-C7-O8 -133°; C6-C7-S9-H19 -7° | 0.34 |

### C#C[C@H]1CO[C@H]([C@@](O)(F)C(N)=O)S1

| conformer | shape | energy above the lowest (kcal/mol) |
| --- | --- | --- |
| 1 | O5-C6-C7-O8 -173°; C6-C7-O8-H19 -143°; C6-C7-C10-N11 -45°; C7-C10-N11-H20 4°; hydrogen bond O8-H···O12 1.95 Å; hydrogen bond N11-H···O5 2.06 Å | 0.00 |
| 2 | O5-C6-C7-O8 -178°; C6-C7-O8-H19 -142°; C6-C7-C10-N11 -48°; C7-C10-N11-H20 6°; hydrogen bond O8-H···O12 1.92 Å; hydrogen bond N11-H···O5 2.02 Å | 0.41 |
| 3 | O5-C6-C7-O8 71°; C6-C7-O8-H19 -135°; C6-C7-C10-N11 -62°; C7-C10-N11-H20 -172°; hydrogen bond O8-H···O12 1.93 Å | 2.51 |

### C#C[C@H]1CO[C@@H]([C@](O)(F)C(N)=O)S1

| conformer | shape | energy above the lowest (kcal/mol) |
| --- | --- | --- |
| 1 | O5-C6-C7-O8 173°; C6-C7-O8-H19 143°; C6-C7-C10-N11 45°; C7-C10-N11-H20 -3°; hydrogen bond O8-H···O12 1.95 Å; hydrogen bond N11-H···O5 2.06 Å | 0.00 |
| 2 | O5-C6-C7-O8 -77°; C6-C7-O8-H19 137°; C6-C7-C10-N11 56°; C7-C10-N11-H20 -9°; hydrogen bond O8-H···O12 1.90 Å | 0.05 |
| 3 | O5-C6-C7-O8 46°; C6-C7-O8-H19 -35°; C6-C7-C10-N11 -149°; C7-C10-N11-H20 10°; hydrogen bond O8-H···O5 2.11 Å | 1.16 |
| 4 | O5-C6-C7-O8 176°; C6-C7-O8-H19 140°; C6-C7-C10-N11 52°; C7-C10-N11-H20 -4°; hydrogen bond O8-H···O12 1.93 Å; hydrogen bond N11-H···O5 2.08 Å | 1.16 |
| 5 | O5-C6-C7-O8 -68°; C6-C7-O8-H19 134°; C6-C7-C10-N11 63°; C7-C10-N11-H20 178°; hydrogen bond O8-H···O12 1.92 Å | 1.26 |

### C[Si](C)(C)c1ccnnc1

| conformer | shape | energy above the lowest (kcal/mol) |
| --- | --- | --- |
| 1 | C1-Si2-C5-C6 0° | 0.00 |
| 2 | C1-Si2-C5-C6 180° | 0.12 |

### Nc1ccc(C=C=CCCl)cc1

| conformer | shape | energy above the lowest (kcal/mol) |
| --- | --- | --- |
| 1 | H13-N1-C2-C3 -26°; C4-C5-C6-C7 176°; C7-C8-C9-Cl10 -116° | 0.00 |
| 2 | H13-N1-C2-C3 -27°; C4-C5-C6-C7 -1°; C7-C8-C9-Cl10 -118° | 0.28 |